Geometry and vibrations, calculated (gas phase, Å, at the energy minimum)

C[Si](C)(C)[C@@H]1C=CCC[C@H]1Oc1ccccc1, C15H22OSi

39
C15H22OSi
H 1.1473 -0.3548 -1.7721
H -0.7749 0.7704 -2.8384
C 0.3593 0.3619 3.1652
H 0.5223 2.0754 1.8758
H 0.3690 1.9542 -2.1964
H -0.3455 3.5548 0.3270
H -0.7725 -0.7123 -0.3342
H 0.3452 1.0152 4.0391
H 2.0525 1.2465 2.1498
O 1.4502 -0.9257 0.8895
H 2.3277 -3.2635 1.1414
C 2.5270 -3.8597 -0.9200
H -3.7928 1.8479 -1.4795
H -3.4258 0.1353 -1.2808
C -1.4849 -0.2158 1.5941
C 2.2032 -2.9858 0.1044
H 1.3006 0.8618 -0.1219
C -3.3079 1.1205 -0.8265
H -1.7198 3.0938 1.3368
H -1.6686 -0.3973 3.6675
H -3.8424 1.1185 0.1238
C 0.7894 0.3307 0.6863
Si -1.5051 1.5512 -0.5945
C 1.7078 -1.7127 -0.1879
H -1.9845 3.9348 -0.1909
C -0.6927 0.1297 0.3658
C -1.0279 -0.1054 2.8445
C 0.9860 1.0947 1.9852
H 2.6099 -4.1656 -3.0502
H -1.1710 2.4865 -2.8570
C 1.5332 -1.3289 -1.5163
H 1.7286 -1.9114 -3.5647
C -1.3704 3.1824 0.3071
C 2.3596 -3.4827 -2.2516
C -0.6898 1.7000 -2.2730
H 0.9750 -0.5004 3.4325
C 1.8644 -2.2197 -2.5372
H 2.9106 -4.8411 -0.6785
H -2.4923 -0.5832 1.4358

Harmonic vibrations (cm^-1): 27, 40, 57, 66, 113, 129, 151, 163, 173, 188, 196, 203, 211, 215, 235, 260, 267, 314, 361, 420, 428, 457, 510, 529, 548, 620, 628, 631, 678, 691, 693, 700, 704, 714, 762, 764, 765, 806, 834, 842, 857, 862, 862, 888, 900, 912, 947, 978, 987, 992, 995, 1015, 1026, 1047, 1069, 1081, 1103, 1119, 1167, 1170, 1172, 1197, 1218, 1268, 1275, 1286, 1287, 1294, 1327, 1328, 1356, 1361, 1375, 1387, 1405, 1433, 1459, 1462, 1462, 1472, 1473, 1478, 1481, 1490, 1492, 1532, 1634, 1651, 1696, 2997, 3021, 3023, 3025, 3027, 3034, 3060, 3073, 3103, 3105, 3106, 3108, 3110, 3113, 3114, 3148, 3172, 3180, 3187, 3202, 3210, 3225
Zero-point energy: 209.0 kcal/mol
Entropy at 298.15 K (vibrations below 60 cm^-1 counted as 60): 571.0 J/(mol K)
Rotational constants (GHz): 0.630, 0.299, 0.237

COc1ccc(C(CC=O)(OC)OC)cc1, C12H16O4

32
C12H16O4
H 0.0487 -2.4968 0.8733
C -2.5373 -0.0472 -4.2640
H 2.6496 0.7704 0.5199
H -2.5694 0.6421 -1.8615
H -2.5968 1.0341 -4.1301
H 1.9291 -1.1294 -0.8574
O 1.4366 -1.1945 1.7177
H 0.8737 2.5741 0.1407
H -0.2053 -2.1258 2.5904
H -0.7385 0.6304 4.1132
H 0.8076 -0.2183 3.8947
H -3.3054 -0.5306 -3.6586
C 0.4397 -0.8547 -2.3616
C 0.5485 -2.2989 1.8222
C -1.0596 0.3621 -0.3696
C 0.2031 -0.1236 -0.0680
H -1.6457 0.8311 0.4058
C 1.9563 1.0349 1.3198
C 0.9485 -0.7317 -1.0834
H 1.0045 -1.3332 -3.1486
C -1.5845 0.2514 -1.6588
C -0.8344 -0.3610 -2.6563
C 1.4343 2.4242 1.0785
C 0.8201 0.0063 1.3130
H 1.1614 -3.1519 2.0959
O -0.2174 0.3766 2.1859
O -1.2491 -0.5318 -3.9378
H 2.4892 1.0039 2.2671
H -2.6926 -0.2923 -5.3089
H 0.7079 1.5431 3.6436
O 1.5981 3.3409 1.8486
C 0.1792 0.5961 3.5342

Harmonic vibrations (cm^-1): 35, 52, 71, 85, 98, 113, 131, 146, 164, 173, 191, 245, 259, 267, 277, 322, 346, 390, 409, 426, 442, 488, 510, 540, 599, 642, 645, 710, 746, 806, 828, 835, 856, 925, 963, 980, 987, 1030, 1060, 1082, 1088, 1103, 1125, 1134, 1160, 1183, 1187, 1191, 1194, 1202, 1214, 1226, 1247, 1288, 1303, 1324, 1334, 1350, 1424, 1445, 1468, 1472, 1480, 1481, 1497, 1507, 1510, 1518, 1520, 1531, 1553, 1630, 1664, 1775, 2955, 3024, 3034, 3037, 3065, 3093, 3102, 3111, 3137, 3150, 3151, 3161, 3183, 3207, 3211, 3225
Zero-point energy: 165.9 kcal/mol
Entropy at 298.15 K (vibrations below 60 cm^-1 counted as 60): 543.2 J/(mol K)
Rotational constants (GHz): 0.917, 0.308, 0.275

COc1nncn1C[C@@H](O)Cc1cnsc1CO, C10H14N4O3S

32
C10H14N4O3S
O -0.7672 2.7778 2.3505
H -1.5079 -2.3462 0.0681
H 2.2027 -0.7682 -1.9564
H 0.9413 -2.1476 1.8527
N 1.0415 0.6722 -1.0077
H -0.4321 1.3056 3.6711
C 0.8898 -1.2449 1.2421
C -1.9609 -0.1612 -2.7844
H -0.6286 2.9615 1.4075
C -0.5215 -0.7239 1.2258
C 1.1166 1.8498 -0.3238
C 1.4157 -1.6333 -0.1382
H 0.7989 1.4075 2.4209
H -2.0525 0.7384 -3.3873
C 1.9552 -0.4486 -0.9438
N -0.8323 1.8155 -1.2810
C -1.5996 -1.4049 0.5949
H -2.6376 -0.1089 -1.9349
O 2.4890 -2.5409 0.0701
H 1.5671 -0.5224 1.7016
C -0.1971 0.7160 -1.5719
S -2.6644 0.5662 1.4999
O -0.6067 -0.3012 -2.3190
N -2.7875 -0.8389 0.6538
H 2.7088 -2.9609 -0.7641
H 0.6166 -2.1166 -0.7043
H -2.1518 -1.0472 -3.3783
N 0.0256 2.5477 -0.4655
C -0.9914 0.4322 1.8078
H 2.8677 -0.0995 -0.4626
H 1.9801 2.1416 0.2495
C -0.2774 1.4834 2.6069

Harmonic vibrations (cm^-1): 49, 68, 73, 96, 104, 138, 140, 145, 175, 178, 200, 219, 237, 246, 274, 308, 318, 353, 377, 419, 434, 449, 524, 550, 602, 666, 667, 678, 690, 708, 731, 746, 812, 814, 832, 878, 883, 907, 944, 960, 1024, 1046, 1056, 1068, 1084, 1097, 1104, 1158, 1193, 1197, 1225, 1235, 1242, 1245, 1263, 1276, 1296, 1338, 1354, 1368, 1382, 1395, 1417, 1449, 1455, 1460, 1466, 1480, 1487, 1494, 1496, 1506, 1510, 1571, 1591, 1623, 3008, 3044, 3054, 3059, 3064, 3082, 3090, 3121, 3152, 3180, 3183, 3258, 3637, 3840
Zero-point energy: 158.7 kcal/mol
Entropy at 298.15 K (vibrations below 60 cm^-1 counted as 60): 548.7 J/(mol K)
Rotational constants (GHz): 0.496, 0.374, 0.355